**Reaction enthalpies from bond strengths (calculated, gas phase, 298.15 K, bond dissociation enthalpies in kJ/mol, from a machine-learned potential, ±2 kJ/mol)**

O=[N+]([O-])c1cnnnc1 + N → Nc1cnnnc1 + O=[NH+][O-]; broken C-N in O=[N+]([O-])c1cnnnc1 271.5, N-H in N 448.6; formed C-N in Nc1cnnnc1 441.2, N-H in O=[NH+][O-] 294.5; ΔH 720.1 - 735.7 = -15.6 kJ/mol

O=[N+]([O-])c1nc(F)no1 + F → FF + O=[N+]([O-])c1ncno1; broken F-C in O=[N+]([O-])c1nc(F)no1 545.2, F-H in F 570.3; formed F-F in FF 160.4, C-H in O=[N+]([O-])c1ncno1 503.4; ΔH 1115.5 - 663.8 = 451.7 kJ/mol

O=[N+]([O-])c1ncsn1 + O → Oc1ncsn1 + O=[NH+][O-]; broken C-N in O=[N+]([O-])c1ncsn1 270.4, O-H in O 496.4; formed C-O in Oc1ncsn1 492.2, N-H in O=[NH+][O-] 294.5; ΔH 766.8 - 786.7 = -19.9 kJ/mol